**Conformers, computed (isolated molecules, atoms numbered as in the SMILES, hydrogens last, machine-learned potential, ±0.004 eV)**

**CC(C)(C)[C@@H]1CN[C@H]2N[C@H]2C1**

conformer: shape; energy above the lowest (eV)
1: C1-C2-C5-C6 172°; 0.000
2: C1-C2-C5-C6 -68°; 0.089
3: C1-C2-C5-C6 173°; 0.095
4: C1-C2-C5-C6 52°; 0.109

**C#C[C@H]1CC[C@@H](S)CC1**

conformer: shape | energy above the lowest (eV)
1: C5-C6-S7-H17 63°; C2 on C3 axial; S7 on C6 equatorial | 0.000
2: C5-C6-S7-H17 -58°; C2 on C3 axial; S7 on C6 equatorial | 0.018
3: C5-C6-S7-H17 64°; C2 on C3 equatorial; S7 on C6 axial | 0.049
4: C5-C6-S7-H17 -63°; C2 on C3 equatorial; S7 on C6 axial | 0.054
5: C5-C6-S7-H17 -65° | 0.270

**CN(C)CSC(=O)CCCl**

1: C1-N2-C4-S5 65°; N2-C4-S5-C6 -98°; C4-S5-C6-O7 -1°; S5-C6-C8-C9 138°; C6-C8-C9-Cl10 -69° | 0.000
2: C1-N2-C4-S5 64°; N2-C4-S5-C6 98°; C4-S5-C6-O7 2°; S5-C6-C8-C9 -177°; C6-C8-C9-Cl10 -179° | 0.001
3: C1-N2-C4-S5 -64°; N2-C4-S5-C6 -97°; C4-S5-C6-O7 -4°; S5-C6-C8-C9 157°; C6-C8-C9-Cl10 177° | 0.003
4: C1-N2-C4-S5 65°; N2-C4-S5-C6 177°; C4-S5-C6-O7 0°; S5-C6-C8-C9 140°; C6-C8-C9-Cl10 -69° | 0.099
5: C1-N2-C4-S5 65°; N2-C4-S5-C6 -179°; C4-S5-C6-O7 0°; S5-C6-C8-C9 179°; C6-C8-C9-Cl10 180° | 0.106